Calculated positions (nm), a relaxed molecule. Atoms in no particular order

atom x y z
N1 -0.0842 -0.0304 -0.1901
H2 -0.1625 0.0282 0.1056
H3 0.1053 0.2180 0.1227
C4 -0.1294 -0.0850 -0.0720
O5 -0.1966 -0.1846 -0.0630
H6 0.1906 0.1025 0.0193
H7 -0.0414 -0.2779 0.0836
C8 0.0302 -0.2169 0.1367
H9 -0.0929 0.2073 -0.0255
C10 0.1142 0.1800 0.0211
O11 0.0431 0.1456 -0.2649
C12 0.0235 -0.0715 0.1255
O13 0.1223 -0.1447 0.0531
H14 0.0749 -0.2596 0.2255
C15 -0.0191 0.1267 -0.0290
H16 -0.0987 -0.0748 -0.2794
H17 0.1466 0.2613 -0.0434
C18 -0.0117 0.0867 -0.1754
C19 -0.0780 0.0025 0.0418
H20 0.0636 -0.0134 0.2078

Bonds of each atom but hydrogen, with their lengths:
N1: C4 0.1377, H16 0.1008, C18 0.1385
C4: N1 0.1377, O5 0.1205, C19 0.1525
O5: C4 0.1205
C8: H7 0.1080, C12 0.1460, O13 0.1438, H14 0.1082
C10: H3 0.1088, H6 0.1088, C15 0.1521, H17 0.1087
O11: C18 0.1203
C12: C8 0.1460, O13 0.1427, C19 0.1509, H20 0.1084
O13: C8 0.1438, C12 0.1427
C15: H9 0.1093, C10 0.1521, C18 0.1519, C19 0.1546
C18: N1 0.1385, O11 0.1203, C15 0.1519
C19: H2 0.1090, C4 0.1525, C12 0.1509, C15 0.1546

Double bonds: C4=O5, O11=C18

SMILES: C[C@H]1C(=O)NC(=O)[C@H]1[C@H]1CO1

Atoms in the order of the SMILES: C10, C15, C18, O11, N1, C4, O5, C19, C12, C8, O13